Computed vibrations (isolated molecules, harmonic)

C=Cc1ccnnc1, C6H6N2

Harmonic vibrations (cm^-1): 26, 195, 228, 372, 426, 435, 568, 674, 676, 771, 819, 868, 943, 950, 994, 1017, 1017, 1050, 1070, 1125, 1170, 1250, 1312, 1333, 1385, 1462, 1490, 1589, 1629, 1683, 3158, 3166, 3175, 3189, 3205, 3251
Zero-point energy: 68.1 kcal/mol
Entropy at 298.15 K (vibrations below 60 cm^-1 counted as 60): 341.8 J/(mol K)
Rotational constants (GHz): 5.642, 1.564, 1.225

C=C[C@]1(Cl)C[C@H]2[C@H](Cl)CCN[C@H]2C[C@@]1(C)NC, C13H22Cl2N2

Harmonic vibrations (cm^-1): 57, 67, 106, 109, 124, 168, 185, 197, 214, 218, 234, 249, 272, 287, 313, 326, 334, 362, 378, 406, 419, 428, 460, 487, 515, 532, 553, 622, 667, 687, 717, 744, 766, 805, 832, 850, 874, 890, 901, 942, 954, 959, 966, 992, 1009, 1019, 1045, 1067, 1076, 1086, 1093, 1119, 1131, 1137, 1142, 1153, 1165, 1190, 1200, 1220, 1252, 1261, 1272, 1284, 1306, 1324, 1328, 1338, 1349, 1368, 1380, 1383, 1386, 1399, 1406, 1411, 1451, 1458, 1478, 1480, 1485, 1494, 1497, 1501, 1511, 1516, 1522, 1534, 1689, 3009, 3030, 3031, 3043, 3045, 3051, 3053, 3058, 3089, 3092, 3092, 3097, 3098, 3114, 3125, 3127, 3130, 3158, 3174, 3255, 3477, 3526
Zero-point energy: 214.4 kcal/mol
Entropy at 298.15 K (vibrations below 60 cm^-1 counted as 60): 538.9 J/(mol K)
Rotational constants (GHz): 0.593, 0.293, 0.244

C=C[C@]1(Cl)C[C@H]2[C@@H](C[C@]1(C)NC)NCC[C@H]2Cl, C13H22Cl2N2

Harmonic vibrations (cm^-1): 57, 62, 92, 123, 138, 145, 176, 211, 213, 235, 254, 263, 278, 302, 310, 331, 336, 350, 374, 376, 393, 409, 453, 482, 506, 532, 563, 598, 643, 684, 714, 753, 788, 799, 842, 879, 892, 907, 920, 933, 947, 953, 983, 1004, 1020, 1031, 1047, 1055, 1075, 1087, 1101, 1124, 1130, 1146, 1154, 1160, 1173, 1202, 1219, 1223, 1243, 1244, 1269, 1289, 1303, 1315, 1321, 1332, 1344, 1358, 1372, 1384, 1391, 1410, 1412, 1428, 1448, 1456, 1470, 1484, 1491, 1493, 1499, 1507, 1510, 1511, 1523, 1579, 1689, 2923, 2944, 2959, 3029, 3051, 3055, 3062, 3064, 3073, 3084, 3086, 3091, 3114, 3117, 3124, 3128, 3149, 3157, 3189, 3250, 3488, 3506
Zero-point energy: 214.2 kcal/mol
Entropy at 298.15 K (vibrations below 60 cm^-1 counted as 60): 539.2 J/(mol K)
Rotational constants (GHz): 0.528, 0.333, 0.250